Conformers (calculated, isolated molecules, atoms numbered as in the SMILES, hydrogens last, machine-learned potential, ±0.4 kJ/mol)

CC(=O)NCC(O)(O)c1cccs1

{"conformer": "1", "shape": "C1-C2-N4-C5 178°; C2-N4-C5-C6 -82°; N4-C5-C6-O7 175°; C5-C6-O7-H20 -177°; C5-C6-O8-H21 23°; hydrogen bond O8-H···O3 1.95 Å", "energy_above_the_lowest_kj_per_mol": 0.0}
{"conformer": "2", "shape": "C1-C2-N4-C5 179°; C2-N4-C5-C6 73°; N4-C5-C6-O7 -75°; C5-C6-O7-H20 26°; C5-C6-O8-H21 -175°; hydrogen bond O7-H···O3 1.79 Å", "energy_above_the_lowest_kj_per_mol": 0.4}
{"conformer": "3", "shape": "C1-C2-N4-C5 179°; C2-N4-C5-C6 82°; N4-C5-C6-O7 -56°; C5-C6-O7-H20 -19°; C5-C6-O8-H21 175°; hydrogen bond O7-H···O3 1.93 Å", "energy_above_the_lowest_kj_per_mol": 1.3}
{"conformer": "4", "shape": "C1-C2-N4-C5 172°; C2-N4-C5-C6 131°; N4-C5-C6-O7 -59°; C5-C6-O7-H20 41°; C5-C6-O8-H21 -177°", "energy_above_the_lowest_kj_per_mol": 10.9}
{"conformer": "5", "shape": "C1-C2-N4-C5 19°; C2-N4-C5-C6 93°; N4-C5-C6-O7 58°; C5-C6-O7-H20 -171°; C5-C6-O8-H21 -57°", "energy_above_the_lowest_kj_per_mol": 18.1}

C=C(C)/C=C/C=C/C=C\CC(C)=O

{"conformer": "1", "shape": "C1-C2-C4-C5 -180°; C4-C5-C6-C7 -179°; C6-C7-C8-C9 179°; C8-C9-C10-C11 -104°; C9-C10-C11-C12 81°", "energy_above_the_lowest_kj_per_mol": 0.0}
{"conformer": "2", "shape": "C1-C2-C4-C5 180°; C4-C5-C6-C7 180°; C6-C7-C8-C9 179°; C8-C9-C10-C11 76°; C9-C10-C11-C12 69°", "energy_above_the_lowest_kj_per_mol": 0.4}
{"conformer": "3", "shape": "C1-C2-C4-C5 -180°; C4-C5-C6-C7 180°; C6-C7-C8-C9 179°; C8-C9-C10-C11 75°; C9-C10-C11-C12 66°", "energy_above_the_lowest_kj_per_mol": 0.5}
{"conformer": "4", "shape": "C1-C2-C4-C5 179°; C4-C5-C6-C7 179°; C6-C7-C8-C9 178°; C8-C9-C10-C11 -142°; C9-C10-C11-C12 168°", "energy_above_the_lowest_kj_per_mol": 2.5}
{"conformer": "5", "shape": "C1-C2-C4-C5 180°; C4-C5-C6-C7 180°; C6-C7-C8-C9 179°; C8-C9-C10-C11 -128°; C9-C10-C11-C12 130°", "energy_above_the_lowest_kj_per_mol": 4.2}

C=C(C)/C=C/C=C\C=C/CC(C)=O

{"conformer": "1", "shape": "C1-C2-C4-C5 175°; C4-C5-C6-C7 171°; C6-C7-C8-C9 -55°; C8-C9-C10-C11 118°; C9-C10-C11-C12 -167°", "energy_above_the_lowest_kj_per_mol": 0.0}
{"conformer": "2", "shape": "C1-C2-C4-C5 -180°; C4-C5-C6-C7 -179°; C6-C7-C8-C9 179°; C8-C9-C10-C11 106°; C9-C10-C11-C12 -80°", "energy_above_the_lowest_kj_per_mol": 0.0}
{"conformer": "3", "shape": "C1-C2-C4-C5 -179°; C4-C5-C6-C7 -180°; C6-C7-C8-C9 178°; C8-C9-C10-C11 78°; C9-C10-C11-C12 65°", "energy_above_the_lowest_kj_per_mol": 1.3}
{"conformer": "4", "shape": "C1-C2-C4-C5 -180°; C4-C5-C6-C7 -180°; C6-C7-C8-C9 179°; C8-C9-C10-C11 -150°; C9-C10-C11-C12 171°", "energy_above_the_lowest_kj_per_mol": 1.9}
{"conformer": "5", "shape": "C1-C2-C4-C5 33°; C4-C5-C6-C7 -179°; C6-C7-C8-C9 177°; C8-C9-C10-C11 78°; C9-C10-C11-C12 67°", "energy_above_the_lowest_kj_per_mol": 14.4}